# Heats of reaction, calculated (isolated molecules, 298.15 K, ±0.03 eV)

reaction	reaction enthalpy (eV)
CC(=O)OCN(C)C + water (O) -> acetic acid (CC(=O)O) + CN(C)CO	0.165
NC(=O)COC(=O)NCCO -> C=CNC(=O)OCC(N)=O + water (O)	0.262
C=CC(O)=CC(=O)C[N+](=O)[O-] + water (O) -> C=CC(O)=CC(O)(O)C[N+](=O)[O-]	-0.012
CC#CCSCc1ccc(C#N)cc1 + chlorine (ClCl) -> CC#CCSC(Cl)c1ccc(C#N)cc1 + hydrogen chloride (Cl)	-1.170
Fc1ccc(-c2ncccn2)cc1 + chlorine (ClCl) -> Fc1ccc(-c2ncc(Cl)cn2)cc1 + hydrogen chloride (Cl)	-1.190
CN(C)C1CC1Cn1cccn1 + chlorine (ClCl) -> CN(C)C1CC1C(Cl)n1cccn1 + hydrogen chloride (Cl)	-1.280
O=[N+]([O-])c1ccc(C(F)F)nc1 + nitric acid (O[N+](=O)[O-]) -> O=[N+]([O-])c1ccc(C(F)F)nc1[N+](=O)[O-] + water (O)	-0.780
COC(O)(CO)C(F)(F)F + methane (C) -> CC(F)(F)F + COC(O)CO	-0.089
C=CC1CCCC(C(N)=O)N1 + water (O) -> NC(=O)C1CCCC(CCO)N1	-0.418
[N-]=[N+]=NC=CCO + hydrogen ([H][H]) -> NC=CCO + nitrogen (N#N)	-3.469
C=CCNS(=O)(=O)CC(=O)OC + water (O) -> COC(=O)CS(=O)(=O)NCCCO	-0.517